**Calculated conformers (isolated molecules, atoms numbered as in the SMILES, hydrogens last, ±0.004 eV)**

NC(=O)/C(O)=C\C(=O)CCC(=O)O:

conformer	shape	relative energy (eV)
1	H14-N1-C2-O3 179°; N1-C2-C4-O5 -180°; C2-C4-O5-H16 0°; C4-C6-C7-O8 0°; C6-C7-C9-C10 -171°; hydrogen bond N1-H···O8 1.70 Å; hydrogen bond O5-H···O3 1.80 Å	0.000
2	H14-N1-C2-O3 0°; N1-C2-C4-O5 180°; C2-C4-O5-H16 0°; C4-C6-C7-O8 0°; C6-C7-C9-C10 -178°; hydrogen bond N1-H···O8 1.70 Å; hydrogen bond O5-H···O3 1.81 Å	0.037
3	H14-N1-C2-O3 0°; N1-C2-C4-O5 180°; C2-C4-O5-H16 0°; C4-C6-C7-O8 1°; C6-C7-C9-C10 -179°; hydrogen bond N1-H···O8 1.70 Å; hydrogen bond O5-H···O3 1.80 Å	0.058
4	H14-N1-C2-O3 -180°; N1-C2-C4-O5 180°; C2-C4-O5-H16 0°; C4-C6-C7-O8 1°; C6-C7-C9-C10 -170°; hydrogen bond N1-H···O8 1.72 Å; hydrogen bond O5-H···O3 1.79 Å; hydrogen bond O13-H···O8 1.81 Å	0.133

NC(=O)/C(O)=C/C(=O)CF:

conformer	shape	relative energy (eV)
1	H11-N1-C2-O3 0°; N1-C2-C4-O5 0°; C2-C4-O5-H13 -180°; C4-C6-C7-O8 0°; C6-C7-C9-F10 0°; hydrogen bond O5-H···O8 1.66 Å	0.000
2	H11-N1-C2-O3 -180°; N1-C2-C4-O5 0°; C2-C4-O5-H13 -180°; C4-C6-C7-O8 0°; C6-C7-C9-F10 180°; hydrogen bond O5-H···O8 1.68 Å	0.059
3	H11-N1-C2-O3 0°; N1-C2-C4-O5 -180°; C2-C4-O5-H13 0°; C4-C6-C7-O8 179°; C6-C7-C9-F10 180°; hydrogen bond O5-H···O3 1.89 Å	0.327

NC(=O)/C(O)=C/C(=O)COc1ccccc1:

conformer	shape	relative energy (eV)
1	H17-N1-C2-O3 180°; N1-C2-C4-O5 -2°; C2-C4-O5-H19 -180°; C4-C6-C7-O8 -1°; C6-C7-C9-O10 -22°; hydrogen bond O5-H···O8 1.66 Å	0.000
2	H17-N1-C2-O3 1°; N1-C2-C4-O5 1°; C2-C4-O5-H19 -180°; C4-C6-C7-O8 0°; C6-C7-C9-O10 1°; hydrogen bond O5-H···O8 1.65 Å	0.019
3	H17-N1-C2-O3 180°; N1-C2-C4-O5 0°; C2-C4-O5-H19 -180°; C4-C6-C7-O8 0°; C6-C7-C9-O10 177°; hydrogen bond O5-H···O8 1.67 Å	0.063

NC(=O)/C(O)=C\C(=O)COc1ccccc1:

conformer	shape	relative energy (eV)
1	H17-N1-C2-O3 -179°; N1-C2-C4-O5 -179°; C2-C4-O5-H19 0°; C4-C6-C7-O8 -2°; C6-C7-C9-O10 -25°; hydrogen bond N1-H···O8 1.70 Å; hydrogen bond O5-H···O3 1.80 Å	0.000
2	H17-N1-C2-O3 180°; N1-C2-C4-O5 -179°; C2-C4-O5-H19 0°; C4-C6-C7-O8 -1°; C6-C7-C9-O10 1°; hydrogen bond N1-H···O8 1.69 Å; hydrogen bond O5-H···O3 1.80 Å	0.034
3	H17-N1-C2-O3 0°; N1-C2-C4-O5 180°; C2-C4-O5-H19 0°; C4-C6-C7-O8 1°; C6-C7-C9-O10 178°; hydrogen bond N1-H···O8 1.71 Å; hydrogen bond O5-H···O3 1.80 Å	0.060

NC(=O)/C(O)=C\C(=O)C[SiH3]:

conformer	shape	relative energy (eV)
1	H11-N1-C2-O3 0°; N1-C2-C4-O5 -180°; C2-C4-O5-H13 0°; C4-C6-C7-O8 -1°; C6-C7-C9-Si10 82°; hydrogen bond N1-H···O8 1.69 Å; hydrogen bond O5-H···O3 1.80 Å	0.000
2	H11-N1-C2-O3 0°; N1-C2-C4-O5 179°; C2-C4-O5-H13 0°; C4-C6-C7-O8 2°; C6-C7-C9-Si10 167°; hydrogen bond N1-H···O8 1.70 Å; hydrogen bond O5-H···O3 1.80 Å	0.055
3	H11-N1-C2-O3 0°; N1-C2-C4-O5 -180°; C2-C4-O5-H13 0°; C4-C6-C7-O8 -1°; C6-C7-C9-Si10 -155°; hydrogen bond N1-H···O8 1.69 Å; hydrogen bond O5-H···O3 1.80 Å	0.058

NC(=O)/C(O)=C\C(=O)Cc1ccc([N+](=O)[O-])cc1:

conformer	shape	relative energy (eV)
1	H19-N1-C2-O3 -180°; N1-C2-C4-O5 179°; C2-C4-O5-H21 0°; C4-C6-C7-O8 2°; C6-C7-C9-C10 -78°; hydrogen bond N1-H···O8 1.70 Å; hydrogen bond O5-H···O3 1.80 Å	0.000
2	H19-N1-C2-O3 0°; N1-C2-C4-O5 180°; C2-C4-O5-H21 0°; C4-C6-C7-O8 0°; C6-C7-C9-C10 70°; hydrogen bond N1-H···O8 1.70 Å; hydrogen bond O5-H···O3 1.80 Å	0.000
3	H19-N1-C2-O3 180°; N1-C2-C4-O5 180°; C2-C4-O5-H21 0°; C4-C6-C7-O8 2°; C6-C7-C9-C10 -72°; hydrogen bond N1-H···O8 1.70 Å; hydrogen bond O5-H···O3 1.80 Å	0.000
4	H19-N1-C2-O3 -180°; N1-C2-C4-O5 180°; C2-C4-O5-H21 0°; C4-C6-C7-O8 0°; C6-C7-C9-C10 -176°; hydrogen bond N1-H···O8 1.71 Å; hydrogen bond O5-H···O3 1.80 Å	0.017